## Geometry, computed (isolated molecules, Å, at the energy minimum)

### C=CC[C@H](C=O)CC(=O)O, C7H10O3

20
C7H10O3
H -0.5673 1.0733 -1.2705
O 2.4546 1.3581 1.2878
H -0.8383 -2.6077 -1.4113
H 2.9000 2.1779 1.0397
O 0.0990 -2.9802 0.3249
H -2.2332 -0.6813 0.6519
H 0.6118 -0.3461 1.3392
H 0.8711 -0.7998 -1.6769
C -1.7759 0.2249 0.2663
C -0.9247 0.0935 -0.9584
H 1.9482 -1.1689 0.5900
C -0.1815 -2.2514 -0.5952
C 0.2916 -0.8297 -0.7483
H -2.5986 1.4274 1.7906
C 1.1773 -0.4177 0.4113
C -1.9809 1.3753 0.9060
O 1.9339 1.4745 -0.8847
C 1.8696 0.8917 0.1678
H -1.5205 -0.3105 -1.7818
H -1.5365 2.2967 0.5516

Rotational constants (GHz): 1.484, 1.021, 0.762

### C=CCOc1cccc(NC(C)=O)c1, C11H13NO2

27
C11H13NO2
C 2.9884 -0.8183 0.7390
H -4.1780 -1.4766 1.1161
C 2.3779 -1.9573 1.0587
C 2.6449 0.5061 1.3438
H 1.5525 -1.9803 1.7590
H 3.4974 0.9027 1.8923
H 3.7936 -0.8101 0.0138
C 1.0194 2.4321 -1.2872
H -0.3195 3.2306 -2.7486
O -1.2811 -1.5803 1.2213
C -1.0152 0.6204 -0.7165
O 2.3840 1.5024 0.3562
C 0.1830 0.5515 -0.0051
C -3.4998 -1.9930 0.4375
C -1.2015 1.5844 -1.7045
H 2.6785 -2.8968 0.6181
H -3.9556 -2.0237 -0.5505
H -2.1340 1.6301 -2.2516
H 0.2988 -0.2136 0.7375
C -2.1665 -1.2821 0.4414
N -2.0752 -0.2754 -0.4806
H 1.8053 0.4170 2.0361
H -3.3519 -3.0033 0.8039
C 1.1913 1.4658 -0.2961
H -2.8814 -0.1399 -1.0641
H 1.8225 3.1250 -1.4886
C -0.1780 2.4827 -1.9814

Rotational constants (GHz): 0.845, 0.555, 0.353

### C=C[C@H](C#N)OC(=O)Cc1ccc([N+](=O)[O-])cc1, C12H10N2O4

28
C12H10N2O4
N 0.8232 3.7220 -2.7027
H -3.6097 -2.2475 2.9039
C -1.5553 -2.1558 1.0505
C -1.4906 -3.2551 2.0245
C 1.7248 1.4563 -2.3976
H 0.2307 3.4923 -0.1286
H 2.4686 -0.5089 -1.9893
C -2.7339 -1.2558 1.2622
H 0.6804 1.5205 1.3281
O 1.1474 3.6459 -3.8782
H -1.5717 -2.5951 0.0524
C -3.6587 -1.4273 2.2012
H -4.4922 -0.7459 2.2796
O 0.7189 -2.8192 -0.1402
C 1.8569 -0.8312 0.6287
H 2.0044 1.4648 -3.4390
O -0.3754 -1.3439 1.1668
H 2.7586 -1.3512 0.3175
N -1.4577 -4.1073 2.8040
H -2.7879 -0.4318 0.5628
C 1.9794 0.3643 -1.5796
C 0.7096 -1.8014 0.4938
H 1.9478 -0.5384 1.6729
C 1.6092 0.3806 -0.2351
C 0.7149 2.6093 -0.5141
O 0.2877 4.6917 -2.1866
C 0.9749 1.5072 0.2879
C 1.0956 2.5607 -1.8458

Rotational constants (GHz): 0.884, 0.186, 0.166

### COC(=O)[C@H]1N[C@@H]1c1ccc(OC)cc1, C11H13NO3

28
C11H13NO3
C -0.9101 -0.8303 -5.0955
N -1.4284 -0.3108 1.9499
O 1.8279 -0.5739 3.5488
H -1.6355 -1.3506 -0.3425
H -0.7253 -0.6622 -6.1511
H 0.5475 2.3130 -0.5439
O 0.1161 0.7797 4.0963
C -0.5710 0.6005 1.2048
C -0.4221 0.2684 -3.0608
H 1.8528 -0.3549 5.6136
C 0.1593 1.3604 -2.4148
H 2.7021 0.9097 4.7090
C 0.0968 1.4605 -1.0363
C -1.1206 -0.5997 -0.9259
H -1.9860 -0.8667 -4.9157
C -0.5417 0.4801 -0.2731
H -0.4609 -1.7781 -4.7941
H -0.4695 1.6046 1.6004
C 2.4835 -0.1540 4.7520
C -1.0643 -0.7152 -2.3138
H 0.6474 2.1173 -3.0117
C 0.0198 -0.4687 2.0739
H 0.4485 -1.3425 1.6065
C 0.6331 -0.0111 3.3436
O -0.3151 0.2576 -4.4166
H 3.3985 -0.7321 4.8003
H -1.5286 -1.5641 -2.7914
H -1.7543 0.1632 2.7881

Rotational constants (GHz): 1.843, 0.221, 0.217

### C=CCc1cc(C(C)(C)C)[nH]n1, C10H16N2

28
C10H16N2
C -2.6801 -1.9036 1.7291
H -3.3943 0.0506 1.2927
H -2.6171 -2.6302 3.7061
H 1.6100 2.0370 0.9673
H 2.5049 -1.2310 -0.6310
H -3.2475 -0.9056 3.4946
H -0.2490 0.1873 1.5091
H 2.1873 0.3969 1.2857
C 2.2038 1.2157 0.5671
H 1.3904 1.6537 -2.7653
H 2.7584 2.2944 -1.8637
C 1.6699 0.7663 -0.7898
H 1.1104 2.7675 -1.4246
C 2.5347 -0.3844 -1.3161
H 2.1897 -0.7271 -2.2920
C 0.2492 0.2979 -0.6341
H -0.3010 0.0378 -2.6673
H -2.2803 -2.8190 1.3066
N -1.7676 -0.4420 -1.3475
N -0.5348 -0.0168 -1.6940
C -1.7710 -0.3949 -0.0207
H 3.2345 1.5557 0.4634
C 1.7310 1.9413 -1.7697
C -0.5291 0.0593 0.4788
C -2.9837 -0.8055 0.7539
H -3.7344 -1.1352 0.0342
C -2.8545 -1.8087 3.0459
H 3.5703 -0.0575 -1.4189

Rotational constants (GHz): 1.890, 0.488, 0.434